# Calculated vibrations (gas phase, harmonic)

## O=C(N[C@@H]1CC[C@@H](CCC2CCC2)CC1)c1cccnn1, C17H25N3O

Vibrational wavenumbers, cm⁻¹: 17, 19, 29, 32, 58, 73, 80, 114, 140, 161, 166, 178, 216, 230, 274, 295, 308, 358, 366, 377, 384, 422, 440, 450, 464, 491, 561, 595, 638, 657, 668, 717, 735, 755, 769, 774, 792, 804, 851, 852, 854, 888, 900, 916, 929, 936, 953, 966, 971, 977, 999, 1008, 1024, 1033, 1042, 1063, 1065, 1070, 1087, 1091, 1109, 1114, 1134, 1142, 1166, 1174, 1186, 1192, 1195, 1211, 1220, 1244, 1255, 1261, 1267, 1271, 1279, 1287, 1292, 1304, 1307, 1326, 1336, 1342, 1353, 1357, 1379, 1391, 1400, 1407, 1410, 1419, 1421, 1469, 1478, 1487, 1487, 1488, 1492, 1496, 1502, 1508, 1515, 1572, 1601, 1628, 1737, 2986, 3010, 3012, 3018, 3019, 3022, 3028, 3044, 3049, 3053, 3055, 3060, 3068, 3072, 3073, 3074, 3080, 3090, 3106, 3112, 3132, 3196, 3211, 3227, 3584
Zero-point energy: 1059 kJ/mol
Entropy at 298.15 K (vibrations below 60 cm^-1 counted as 60): 607.8 J/(mol K)
Rotational constants (GHz): 1.145, 0.087, 0.085

## CC[C@H]1CC[C@@H](C)[C@H](C)C1, C10H20

Vibrational wavenumbers, cm⁻¹: 55, 85, 147, 194, 212, 226, 257, 271, 325, 334, 353, 379, 409, 471, 480, 499, 649, 753, 780, 823, 847, 880, 918, 942, 962, 980, 988, 1009, 1050, 1064, 1074, 1083, 1100, 1136, 1140, 1184, 1200, 1216, 1255, 1271, 1299, 1313, 1326, 1332, 1344, 1374, 1382, 1386, 1394, 1398, 1408, 1412, 1414, 1417, 1484, 1493, 1497, 1498, 1501, 1505, 1506, 1509, 1518, 1519, 2977, 2995, 3003, 3011, 3018, 3022, 3026, 3028, 3030, 3034, 3060, 3064, 3067, 3073, 3096, 3097, 3108, 3113, 3114, 3124
Zero-point energy: 743 kJ/mol
Entropy at 298.15 K (vibrations below 60 cm^-1 counted as 60): 425.7 J/(mol K)
Rotational constants (GHz): 1.835, 0.956, 0.766

## CC[C@H]1CC[C@@H](C)[C@@H](C)C1, C10H20

Vibrational wavenumbers, cm⁻¹: 71, 104, 148, 186, 192, 222, 248, 268, 291, 334, 367, 407, 420, 438, 473, 522, 614, 758, 778, 821, 857, 887, 925, 937, 961, 989, 1002, 1025, 1029, 1054, 1063, 1089, 1109, 1128, 1150, 1188, 1198, 1218, 1252, 1269, 1297, 1314, 1321, 1336, 1361, 1375, 1378, 1388, 1391, 1396, 1408, 1415, 1417, 1420, 1483, 1488, 1493, 1500, 1502, 1506, 1510, 1513, 1516, 1520, 2980, 2992, 3008, 3009, 3014, 3020, 3022, 3028, 3035, 3040, 3054, 3061, 3064, 3068, 3102, 3104, 3106, 3109, 3117, 3120
Zero-point energy: 743 kJ/mol
Entropy at 298.15 K (vibrations below 60 cm^-1 counted as 60): 424.8 J/(mol K)
Rotational constants (GHz): 1.957, 0.897, 0.710

## CN(C)c1ccc2c(NN)cccc2c1[N+](=O)[O-], C12H14N4O2

Vibrational wavenumbers, cm⁻¹: 33, 55, 68, 76, 125, 136, 152, 155, 202, 230, 239, 254, 272, 296, 327, 341, 353, 376, 427, 438, 485, 521, 533, 540, 572, 595, 638, 658, 710, 714, 743, 763, 804, 822, 832, 849, 879, 897, 916, 961, 967, 981, 1039, 1076, 1086, 1123, 1139, 1172, 1183, 1198, 1206, 1220, 1240, 1254, 1314, 1328, 1347, 1366, 1397, 1411, 1433, 1446, 1454, 1472, 1492, 1503, 1507, 1508, 1516, 1529, 1561, 1593, 1628, 1648, 1677, 1692, 2968, 2970, 3086, 3092, 3137, 3154, 3190, 3192, 3206, 3210, 3214, 3444, 3562, 3613
Zero-point energy: 674 kJ/mol
Entropy at 298.15 K (vibrations below 60 cm^-1 counted as 60): 537.0 J/(mol K)
Rotational constants (GHz): 0.779, 0.290, 0.227